Reaction energies (computed, gas phase, 298.15 K, ±0.6 kcal/mol):

reaction: ΔH (kcal/mol) | Gibbs energy of reaction (kcal/mol)
CCC + CS(=O)(=O)NCN ⇌ CCCS(=O)(=O)NCN + C: -3.7 | -2.1
CC(Cl)CS(=O)(=O)NCN + Cl ⇌ CCCS(=O)(=O)NCN + ClCl: 27.0 | 26.1
CCC(Cl)S(=O)(=O)NCN + Cl ⇌ CCCS(=O)(=O)NCN + ClCl: 25.3 | 24.8